Acidities of C#Cc1ccncc1Br (calculated, isolated molecules, 298.15 K, ±2 kJ/mol)

ion formed: atom; deprotonation enthalpy (kJ/mol)
- [C-]#Cc1ccncc1Br: C; 1506